Bond strengths of COC(=O)C(N)NC(C)=O, calculated (isolated molecules, 298.15 K, from a machine-learned potential, ±0.5 kcal/mol)

bond: radicals formed | bond dissociation enthalpy (kcal/mol)
N-H: COC(=O)C(N)[N]C(C)=O + hydrogen atom, [H] | 108.6
N-H: COC(=O)C([NH])NC(C)=O + hydrogen atom, [H] | 100.9
C-O: methoxy radical, C[O] + CC(=O)NC(N)[C]=O | 99.8
C-H: [CH2]C(=O)NC(N)C(=O)OC + hydrogen atom, [H] | 98.5
C-H: [CH2]OC(=O)C(N)NC(C)=O + hydrogen atom, [H] | 97.9
C-N: COC(=O)C([NH])N + acetyl radical, C[C]=O | 96.3
C-O: methyl radical, [CH3] + CC(=O)NC(N)C([O])=O | 87.3
C-C: COC(=O)C(N)N[C]=O + methyl radical, [CH3] | 87.2
C-C: CO[C]=O + CC(=O)N[CH]N | 84.5
C-H: COC(=O)[C](N)NC(C)=O + hydrogen atom, [H] | 81.6
C-N: COC(=O)[CH]N + CC([NH])=O | 76.9
C-N: COC(=O)[CH]NC(C)=O + amino radical, [NH2] | 70.5